Relaxed molecules, calculated positions (Å). Atoms in the order of the SMILES, hydrogens last

# Fc1ccc([C@@H]2C=CCC[C@@H]2F)cc1

F1: at (3.202, -1.434, -3.286)
C2: at (2.163, -1.004, -2.550)
C3: at (2.390, -0.079, -1.550)
C4: at (1.307, 0.360, -0.794)
C5: at (0.020, -0.118, -1.032)
C6: at (-1.169, 0.313, -0.194)
C7: at (-1.014, 1.698, 0.373)
C8: at (-0.747, 1.945, 1.658)
C9: at (-0.567, 0.874, 2.695)
C10: at (-0.439, -0.514, 2.068)
C11: at (-1.452, -0.651, 0.959)
F12: at (-1.461, -1.960, 0.487)
C13: at (-0.166, -1.048, -2.057)
C14: at (0.900, -1.498, -2.823)
H15: at (3.390, 0.286, -1.373)
H16: at (1.469, 1.092, -0.015)
H17: at (-2.045, 0.302, -0.848)
H18: at (-1.117, 2.524, -0.321)
H19: at (-0.662, 2.973, 1.988)
H20: at (-1.420, 0.897, 3.380)
H21: at (0.311, 1.095, 3.303)
H22: at (-0.604, -1.293, 2.811)
H23: at (0.559, -0.657, 1.652)
H24: at (-2.456, -0.453, 1.343)
H25: at (-1.158, -1.431, -2.253)
H26: at (0.765, -2.218, -3.617)

Bonds of each atom but hydrogen, with their lengths:
F1: C2 1.344
C2: F1 1.344, C3 1.381, C14 1.383
C3: C2 1.381, C4 1.392, H15 1.079
C4: C3 1.392, C5 1.393, H16 1.081
C5: C4 1.393, C6 1.517, C13 1.396
C6: C5 1.517, C7 1.505, C11 1.529, H17 1.093
C7: C6 1.505, C8 1.335, H18 1.084
C8: C7 1.335, C9 1.502, H19 1.083
C9: C8 1.502, C10 1.528, H20 1.094, H21 1.091
C10: C9 1.528, C11 1.508, H22 1.089, H23 1.091
C11: C6 1.529, C10 1.508, F12 1.392, H24 1.093
F12: C11 1.392
C13: C5 1.396, C14 1.388, H25 1.081
C14: C2 1.383, C13 1.388, H26 1.080

Double bond: C7=C8
Aromatic bonds: C2:C3, C2:C14, C3:C4, C4:C5, C5:C13, C13:C14

Angles: F1–C2–C3 119°, F1–C2–C14 119°, C3–C2–C14 122°, C2–C3–C4 118°, C3–C4–C5 121°, C4–C5–C6 122°, C4–C5–C13 118°, C6–C5–C13 119°, C5–C6–C7 113°, C5–C6–C11 112°, C7–C6–C11 108°, C6–C7–C8 124°, C7–C8–C9 124°, C8–C9–C10 112°, C9–C10–C11 109°, C6–C11–C10 112°, C6–C11–F12 110°, C10–C11–F12 110°, C5–C13–C14 121°, C2–C14–C13 118°

# C#CC(=N)CC(F)(F)F

C1: at (1.715, -0.958, 1.799)
C2: at (0.723, -0.459, 1.329)
C3: at (-0.464, 0.147, 0.784)
N4: at (-1.605, 0.112, 1.356)
C5: at (-0.342, 0.888, -0.522)
C6: at (-0.126, -0.019, -1.708)
F7: at (-0.112, 0.693, -2.841)
F8: at (1.034, -0.679, -1.639)
F9: at (-1.096, -0.930, -1.819)
H10: at (2.586, -1.404, 2.214)
H11: at (-1.544, -0.410, 2.229)
H12: at (-1.266, 1.435, -0.689)
H13: at (0.497, 1.583, -0.493)

Bonds of each atom but hydrogen, with their lengths:
C1: C2 1.206, H10 1.063
C2: C1 1.206, C3 1.440
C3: C2 1.440, N4 1.277, C5 1.507
N4: C3 1.277, H11 1.019
C5: C3 1.507, C6 1.509, H12 1.087, H13 1.090
C6: C5 1.509, F7 1.338, F8 1.336, F9 1.335
F7: C6 1.338
F8: C6 1.336
F9: C6 1.335

Double bond: C3=N4
Triple bond: C1#C2

Angles: C1–C2–C3 179°, C2–C3–N4 124°, C2–C3–C5 118°, N4–C3–C5 118°, C3–C5–C6 113°, C5–C6–F7 110°, C5–C6–F8 112°, C5–C6–F9 112°, F7–C6–F8 107°, F7–C6–F9 107°, F8–C6–F9 107°

# CP(C)/C=C\O

C1: at (0.639, -0.637, -1.697)
P2: at (-0.234, 0.460, -0.513)
C3: at (1.168, 1.525, 0.002)
C4: at (-0.367, -0.631, 0.916)
C5: at (-1.543, -0.822, 1.529)
O6: at (-2.721, -0.259, 1.182)
H7: at (-0.036, -1.422, -2.031)
H8: at (1.520, -1.092, -1.243)
H9: at (0.948, -0.057, -2.567)
H10: at (2.026, 0.932, 0.319)
H11: at (1.466, 2.160, -0.832)
H12: at (0.854, 2.165, 0.825)
H13: at (0.497, -1.155, 1.310)
H14: at (-1.656, -1.469, 2.389)
H15: at (-2.562, 0.304, 0.412)

Bonds of each atom but hydrogen, with their lengths:
C1: P2 1.835, H7 1.088, H8 1.091, H9 1.090
P2: C1 1.835, C3 1.834, C4 1.803
C3: P2 1.834, H10 1.090, H11 1.090, H12 1.089
C4: P2 1.803, C5 1.340, H13 1.085
C5: C4 1.340, O6 1.351, H14 1.082
O6: C5 1.351, H15 0.967

Double bond: C4=C5

Angles: C1–P2–C3 99°, C1–P2–C4 101°, C3–P2–C4 101°, P2–C4–C5 121°, C4–C5–O6 126°

# CN(/C=C/[Si](C)(C)C)CC(F)(F)F

C1: at (0.093, 0.453, 2.863)
N2: at (0.835, 0.893, 1.702)
C3: at (0.573, 0.296, 0.485)
C4: at (-0.256, -0.740, 0.253)
Si5: at (-0.472, -1.482, -1.426)
C6: at (0.619, -0.584, -2.652)
C7: at (-0.019, -3.297, -1.398)
C8: at (-2.259, -1.328, -1.957)
C9: at (1.395, 2.211, 1.706)
C10: at (0.385, 3.323, 1.479)
F11: at (-0.220, 3.212, 0.295)
F12: at (0.989, 4.517, 1.516)
F13: at (-0.570, 3.328, 2.416)
H14: at (0.235, -0.618, 2.997)
H15: at (-0.978, 0.653, 2.772)
H16: at (0.470, 0.969, 3.742)
H17: at (1.142, 0.734, -0.328)
H18: at (-0.831, -1.132, 1.087)
H19: at (0.480, -1.000, -3.651)
H20: at (1.676, -0.683, -2.400)
H21: at (0.377, 0.478, -2.702)
H22: at (-0.204, -3.762, -2.369)
H23: at (-0.610, -3.835, -0.656)
H24: at (1.033, -3.437, -1.150)
H25: at (-2.925, -1.806, -1.237)
H26: at (-2.425, -1.799, -2.928)
H27: at (-2.553, -0.280, -2.036)
H28: at (2.141, 2.300, 0.917)
H29: at (1.880, 2.415, 2.660)

Bonds of each atom but hydrogen, with their lengths:
C1: N2 1.446, H14 1.089, H15 1.093, H16 1.087
N2: C1 1.446, C3 1.381, C9 1.432
C3: N2 1.381, C4 1.347, H17 1.085
C4: C3 1.347, Si5 1.848, H18 1.086
Si5: C4 1.848, C6 1.871, C7 1.871, C8 1.871
C6: Si5 1.871, H19 1.091, H20 1.091, H21 1.090
C7: Si5 1.871, H22 1.092, H23 1.091, H24 1.090
C8: Si5 1.871, H25 1.091, H26 1.092, H27 1.091
C9: N2 1.432, C10 1.519, H28 1.089, H29 1.089
C10: C9 1.519, F11 1.334, F12 1.339, F13 1.338
F11: C10 1.334
F12: C10 1.339
F13: C10 1.338

Double bond: C3=C4

Angles: C1–N2–C3 119°, C1–N2–C9 119°, C3–N2–C9 118°, N2–C3–C4 127°, C3–C4–Si5 122°, C4–Si5–C6 110°, C4–Si5–C7 110°, C4–Si5–C8 110°, C6–Si5–C7 110°, C6–Si5–C8 109°, C7–Si5–C8 108°, N2–C9–C10 114°, C9–C10–F11 112°, C9–C10–F12 110°, C9–C10–F13 112°, F11–C10–F12 108°, F11–C10–F13 107°, F12–C10–F13 107°